# Conformers, calculated (gas phase, atoms numbered as in the SMILES, hydrogens last, from a machine-learned potential, ±0.004 eV)

## C=CC[C@H]1CC[C@@H]1C(=O)O

conformer: shape | ΔE (eV)
1: C1-C2-C3-C4 -117°; C2-C3-C4-C5 -170°; C6-C7-C8-O9 -37°; C7-C8-O10-H22 178° | 0.000
2: C1-C2-C3-C4 -115°; C2-C3-C4-C5 68°; C6-C7-C8-O9 -101°; C7-C8-O10-H22 -178° | 0.002
3: C1-C2-C3-C4 -116°; C2-C3-C4-C5 68°; C6-C7-C8-O9 -48°; C7-C8-O10-H22 180° | 0.003
4: C1-C2-C3-C4 -11°; C2-C3-C4-C5 -177°; C6-C7-C8-O9 -58°; C7-C8-O10-H22 -179° | 0.004
5: C1-C2-C3-C4 111°; C2-C3-C4-C5 -56°; C6-C7-C8-O9 -47°; C7-C8-O10-H22 179° | 0.034

## CC(C)(C)CNC(=O)CF

1: C1-C2-C5-N6 -179°; C2-C5-N6-C7 -102°; C5-N6-C7-O8 1°; N6-C7-C9-F10 0° | 0.000
2: C1-C2-C5-N6 -180°; C2-C5-N6-C7 -101°; C5-N6-C7-O8 3°; N6-C7-C9-F10 -146° | 0.242

## C[C@H]1C[C@H]2CCN[C@]2(C#C[C@@H]2CCCS2)[C@H]1[C@H](C)c1nnn[nH]1

1: C8-C16-C17-C18 -55°; C16-C17-C19-N20 31° | 0.000
2: C8-C16-C17-C18 -53°; C16-C17-C19-N20 24° | 0.029
3: C8-C16-C17-C18 43°; C16-C17-C19-N20 -154°; hydrogen bond N23-H···N7 1.95 Å | 0.036
4: C8-C16-C17-C18 -52°; C16-C17-C19-N20 -138° | 0.038
5: C8-C16-C17-C18 -54°; C16-C17-C19-N20 27° | 0.045